Geometry and vibrations of NS(=O)(=O)[C@H]1CCCO[C@H]1[N+](=O)[O-], C5H10N2O5S (computed, gas phase, Å, at the energy minimum)

Harmonic vibrations (cm^-1): 63, 83, 109, 148, 174, 200, 234, 272, 294, 301, 340, 377, 391, 440, 453, 502, 525, 547, 555, 625, 737, 784, 792, 849, 877, 903, 928, 931, 965, 1027, 1071, 1084, 1114, 1163, 1183, 1190, 1214, 1245, 1296, 1309, 1336, 1344, 1365, 1391, 1392, 1402, 1415, 1428, 1490, 1505, 1520, 1579, 1621, 3045, 3045, 3067, 3087, 3103, 3126, 3144, 3154, 3537, 3661
Zero-point energy: 4.839 eV
Entropy at 298.15 K (vibrations below 60 cm^-1 counted as 60): 451.5 J/(mol K)
Rotational constants (GHz): 1.101, 0.676, 0.526

23
NS(=O)(=O)[C@H]1CCCO[C@H]1[N+](=O)[O-]
C -1.12 0.67 0.12
C 0.62 -1.06 -0.51
H 1.68 2.20 1.51
H -2.62 -2.20 -0.29
O -0.61 -0.16 2.28
H -0.81 -1.90 -1.87
C 0.12 0.37 -0.72
O -2.11 -0.28 -0.03
H 1.47 -1.23 -1.18
H 0.97 -1.19 0.51
H 3.00 1.32 0.88
H -1.54 -1.92 1.09
N 2.00 1.47 0.88
O -0.63 1.99 1.99
H -0.21 0.48 -1.75
C -0.54 -2.00 -0.82
C -1.73 -1.67 0.05
O 0.76 2.87 -0.79
H -1.54 1.64 -0.15
N -0.76 0.84 1.60
H -0.25 -3.03 -0.65
S 1.41 1.61 -0.63
O 2.44 1.17 -1.52